**Heats of reaction, computed (isolated molecules, 298.15 K, ±0.6 kcal/mol)**

reaction	type	heat of reaction (kcal/mol)	Gibbs energy of reaction (kcal/mol)
CO[SiH2]OCC(=O)OC + chlorine (ClCl) → CO[SiH2]OCC(=O)OCCl + hydrogen chloride (Cl)	chlorination of a saturated carbon	-27.9	-26.9
CO[SiH2]OCC(=O)OC + water (O) → methanol (CO) + CO[SiH2]OCC(=O)O	hydrolysis of the C(=O)-O bond	5.2	3.9
CO[SiH2]OCC(=O)OC + methane (C) → methyl acetate (COC(C)=O) + CO[SiH2]OC	exchange of groups with methane	3.2	-0.6
CO[SiH2]OCC(=O)OC + chlorine (ClCl) → COC(=O)CO[SiH2]OCCl + hydrogen chloride (Cl)	chlorination of a saturated carbon	-32.4	-31.0
CO[SiH2]OCC(=O)OC + methane (C) → CCO[SiH2]OC + methyl formate (COC=O)	exchange of groups with methane	7.0	4.0
CC1CCC(=O)N1 + chlorine (ClCl) → CC1(Cl)CCC(=O)N1 + hydrogen chloride (Cl)	chlorination of a saturated carbon	-34.6	-33.8
CC1CCC(=O)N1 + chlorine (ClCl) → O=C1CCC(CCl)N1 + hydrogen chloride (Cl)	chlorination of a saturated carbon	-28.2	-27.8
CCC(Br)c1ccco1 + chlorine (ClCl) → CCC(Br)c1cc(Cl)co1 + hydrogen chloride (Cl)	chlorination of the aromatic ring	-25.8	-25.2
CCC(Br)c1ccco1 + hydrogen chloride (Cl) → CCC(Cl)c1ccco1 + hydrogen bromide (Br)	exchange of bromine for chlorine	2.5	2.4
CCC(Br)c1ccco1 → CC=Cc1ccco1 + hydrogen bromide (Br)	loss of hydrogen bromide	12.6	1.9
CCC(Br)c1ccco1 + methane (C) → CCCBr + 2-methylfuran (Cc1ccco1)	exchange of groups with methane	3.3	1.0
CCC(Br)c1ccco1 + nitric acid (O[N+](=O)[O-]) → CCC(Br)c1cc([N+](=O)[O-])co1 + water (O)	nitration of the aromatic ring with nitric acid	-26.7	-25.2
CCC(Br)c1ccco1 + ammonia (N) → CCC(N)c1ccco1 + hydrogen bromide (Br)	exchange of bromine for amino	4.3	4.8
CCC(Br)c1ccco1 + nitric acid (O[N+](=O)[O-]) → CCC(Br)c1ccc([N+](=O)[O-])o1 + water (O)	nitration of the aromatic ring with nitric acid	-25.1	-23.5
CCC(Br)c1ccco1 + chlorine (ClCl) → CCC(Br)c1occc1Cl + hydrogen chloride (Cl)	chlorination of the aromatic ring	-26.7	-26.0